Enthalpies of homolysis, computed (gas phase, 298.15 K, ±1.9 kJ/mol)

**CP(C)CS(=O)(=O)O**

| bond | radicals formed | enthalpy of homolysis (kJ/mol) |
| --- | --- | --- |
| C-S | [CH2]P(C)C + O=[S](=O)O | 314 |
| C-P | methyl radical ([CH3]) + C[P]CS(=O)(=O)O | 315 |
| C-P | C[P]C + [CH2]S(=O)(=O)O | 324 |
| O-S | CP(C)C[S](=O)=O + hydroxyl radical ([OH]) | 368 |
| C-H | CP(C)[CH]S(=O)(=O)O + hydrogen atom ([H]) | 400 |
| C-H | [CH2]P(C)CS(=O)(=O)O + hydrogen atom ([H]) | 410 |
| O-H | CP(C)CS([O])(=O)=O + hydrogen atom ([H]) | 457 |

**COCc1ncno1**

| bond | radicals formed | enthalpy of homolysis (kJ/mol) |
| --- | --- | --- |
| C-O | methoxy radical (C[O]) + [CH2]c1ncno1 | 306 |
| C-H | CO[CH]c1ncno1 + hydrogen atom ([H]) | 354 |
| C-O | methyl radical ([CH3]) + [O]Cc1ncno1 | 357 |
| C-H | [CH2]OCc1ncno1 + hydrogen atom ([H]) | 407 |
| C-C | [CH2]OC + [c]1ncno1 | 448 |
| C-H | COCc1n[c]no1 + hydrogen atom ([H]) | 498 |